## Reaction enthalpies from bond strengths, calculated (isolated molecules, 298.15 K, bond dissociation enthalpies in kJ/mol, ±3 kJ/mol)

CN(C)C(CO)C1CCNCC1[N+](=O)[O-] + Br (hydrogen bromide) → CN(C)C(Br)CO + O=[N+]([O-])C1CCCNC1
Broken: C-C in CN(C)C(CO)C1CCNCC1[N+](=O)[O-] 323.4, Br-H in Br (hydrogen bromide) 364.7
Formed: C-Br in CN(C)C(Br)CO 292.2, C-H in O=[N+]([O-])C1CCCNC1 413.5
ΔH = 688.1 - 705.7 = -17.6 kJ/mol

CN(C)C(N)c1ccc(OC(F)(F)F)s1 + ClCl (chlorine) → FC(F)(F)Oc1ccc(Cl)s1 + CN(C)C(N)Cl
Broken: C-C in CN(C)C(N)c1ccc(OC(F)(F)F)s1 426.3, Cl-Cl in ClCl (chlorine) 242.0
Formed: C-Cl in FC(F)(F)Oc1ccc(Cl)s1 402.2, C-Cl in CN(C)C(N)Cl 355.1
ΔH = 668.3 - 757.3 = -89.0 kJ/mol